# Computed bonds broken and formed (isolated molecules, 298.15 K, bond dissociation enthalpies in kJ/mol, from a machine-learned potential, ±2 kJ/mol)

SC1CCCC(Cl)N1 + CCl -> CC1(Cl)CCCC(S)N1 + Cl; broken C-H in SC1CCCC(Cl)N1 399, C-Cl in CCl 350; formed C-C in CC1(Cl)CCCC(S)N1 370, H-Cl in Cl 431; ΔH 749 - 801 = -52 kJ/mol

CSCCC(CN)CS + Br -> CSCCC(Br)CN + CS; broken C-C in CSCCC(CN)CS 345, Br-H in Br 365; formed C-Br in CSCCC(Br)CN 303, C-H in CS 397; ΔH 710 - 700 = 10 kJ/mol

Cc1cc([N+](=O)[O-])n[nH]1 + ClCl -> Cc1[nH]nc([N+](=O)[O-])c1Cl + Cl; broken C-H in Cc1cc([N+](=O)[O-])n[nH]1 514, Cl-Cl in ClCl 242; formed C-Cl in Cc1[nH]nc([N+](=O)[O-])c1Cl 420, H-Cl in Cl 431; ΔH 756 - 851 = -95 kJ/mol